**Conformers, computed (isolated molecules, atoms numbered as in the SMILES, hydrogens last, from a machine-learned potential, ±0.4 kJ/mol)**

CS[C@]1(SCC#N)CCNC1

conformer	shape	ΔE (kJ/mol)
1	C1-S2-C3-S4 -61°; S2-C3-S4-C5 -56°; C3-S4-C5-C6 -77°	0.00
2	C1-S2-C3-S4 64°; S2-C3-S4-C5 60°; C3-S4-C5-C6 86°	0.56
3	C1-S2-C3-S4 -61°; S2-C3-S4-C5 -50°; C3-S4-C5-C6 92°	5.37
4	C1-S2-C3-S4 60°; S2-C3-S4-C5 57°; C3-S4-C5-C6 -159°	5.46
5	C1-S2-C3-S4 61°; S2-C3-S4-C5 59°; C3-S4-C5-C6 -163°	7.36

CS[C@]1(SCCCn2cccn2)C[C@H]2CCO[C@H]2[C@@H](NC(C)=O)C1

conformer	shape	ΔE (kJ/mol)
1	C1-S2-C3-S4 -68°; S2-C3-S4-C5 -62°; C3-S4-C5-C6 165°; S4-C5-C6-C7 177°; C5-C6-C7-N8 179°; S2 on C3 axial; S4 on C3 equatorial; C15 on C14 equatorial; O17 on C18 axial; N20 on C19 equatorial	0.00
2	C1-S2-C3-S4 -68°; S2-C3-S4-C5 -38°; C3-S4-C5-C6 -68°; S4-C5-C6-C7 -169°; C5-C6-C7-N8 -177°; S2 on C3 axial; S4 on C3 equatorial; C15 on C14 equatorial; O17 on C18 axial; N20 on C19 equatorial	2.06
3	C1-S2-C3-S4 68°; S2-C3-S4-C5 67°; C3-S4-C5-C6 -170°; S4-C5-C6-C7 81°; C5-C6-C7-N8 -69°; S2 on C3 axial; S4 on C3 equatorial; C15 on C14 equatorial; O17 on C18 axial; N20 on C19 equatorial	5.83
4	C1-S2-C3-S4 69°; S2-C3-S4-C5 158°; C3-S4-C5-C6 64°; S4-C5-C6-C7 53°; C5-C6-C7-N8 -175°; S2 on C3 axial; S4 on C3 equatorial; C15 on C14 equatorial; O17 on C18 axial; N20 on C19 equatorial	9.98
5	C1-S2-C3-S4 90°; S2-C3-S4-C5 -59°; C3-S4-C5-C6 -157°; S4-C5-C6-C7 75°; C5-C6-C7-N8 68°; S2 on C3 axial; S4 on C3 equatorial; C15 on C14 equatorial; O17 on C18 axial; N20 on C19 equatorial	15.56